**Reaction thermochemistry (computed, gas phase, 298.15 K, ±0.7 kcal/mol)**

| reaction | heat of reaction (kcal/mol) |
| --- | --- |
| O=C1CCN(c2ccccc2)CC1 + [H][H] (hydrogen) → OC1CCN(c2ccccc2)CC1 | -15.3 |